Enthalpies of isomers (computed, gas phase, 298.15 K, ±1.3 kJ/mol):

C5H10N2O:

isomer: ΔH relative to the lowest isomer listed (kJ/mol)
- CC(=O)C1(NN)CC1: 111.9
- C1N[C@@H]2COC[C@@H]2N1: 22.9
- C1C[C@H]2OCN[C@H]2N1: 0.0

C12H13ClO2:

- C=CO[C@H](/C=C\c1ccc(Cl)cc1)OC: 7.2
- C=CO[C@H](/C=C/c1ccc(Cl)cc1)OC: 0.0